Proton affinities, calculated (gas phase, 298.15 K, ±0.5 kcal/mol)

SN1CCN(C2CC2)CC1:

ion formed	atom	proton affinity (kcal/mol)
SN1CC[NH+](C2CC2)CC1	N	226.1
S[NH+]1CCN(C2CC2)CC1	N	217.0
[SH2+]N1CCN(C2CC2)CC1	S	193.1

O=[N+]([O-])C1CNCCCC(C=NO)C1:

ion formed	atom	proton affinity (kcal/mol)
O=[N+]([O-])C1C[NH2+]CCCC(C=NO)C1	N	223.3
O=[N+]([O-])C1CNCCCC(C=[NH+]O)C1	N	217.0
O=[N+]([O-])C1CNCCCC(C=N[OH2+])C1	O	190.8

CC(=O)NCCCc1ccc(F)cc1:

ion formed	atom	proton affinity (kcal/mol)
CC(=[OH+])NCCCc1ccc(F)cc1	O	219.6

CC(C)c1ncco1:

ion formed	atom	proton affinity (kcal/mol)
CC(C)c1[nH+]cco1	N	219.6

CSC1CC(N(C)C)C(=O)O1:

ion formed	atom	proton affinity (kcal/mol)
CSC1CC([NH+](C)C)C(=O)O1	N	225.3
CSC1CC(N(C)C)C(=[OH+])O1	O	209.3
C[SH+]C1CC(N(C)C)C(=O)O1	S	194.0

O=C(OCC1CC1)c1ccccc1:

ion formed	atom	proton affinity (kcal/mol)
[OH+]=C(OCC1CC1)c1ccccc1	O	206.2
O=C([OH+]CC1CC1)c1ccccc1	O	187.4